**Reaction enthalpies from bond strengths, calculated (isolated molecules, 298.15 K, bond dissociation enthalpies in kJ/mol, ±2 kJ/mol)**

C#CCC(C)CC(C)C + N → CN + C#CCC(C)CCC; broken C-C in C#CCC(C)CC(C)C 366.9, N-H in N 448.6; formed C-N in CN 352.4, C-H in C#CCC(C)CCC 411.7; ΔH 815.5 - 764.1 = 51.4 kJ/mol